# Bond strengths of CCC(=C=O)Cc1ccc([N+](=O)[O-])cc1, computed (isolated molecules, 298.15 K, some bonds left out, ±3 kJ/mol)

bond: radicals formed; bond dissociation enthalpy (kJ/mol)
C-H: CCC(=C=O)Cc1c[c]c([N+](=O)[O-])cc1 + [H] (hydrogen atom); 483
C-H: CCC(=C=O)Cc1[c]cc([N+](=O)[O-])cc1 + [H] (hydrogen atom); 475
C-H: [CH2]CC(=C=O)Cc1ccc([N+](=O)[O-])cc1 + [H] (hydrogen atom); 425
C-C: [CH2]C(=C=O)CC + O=[N+]([O-])c1cc[c]cc1; 387
C-C: [CH2]C (ethyl radical) + O=C=[C]Cc1ccc([N+](=O)[O-])cc1; 380
C-H: C[CH]C(=C=O)Cc1ccc([N+](=O)[O-])cc1 + [H] (hydrogen atom); 371
C-H: CCC(=C=O)[CH]c1ccc([N+](=O)[O-])cc1 + [H] (hydrogen atom); 342
C-C: [CH3] (methyl radical) + [CH2]C(=C=O)Cc1ccc([N+](=O)[O-])cc1; 331
C-C: CC[C]=C=O + [CH2]c1ccc([N+](=O)[O-])cc1; 322